Distorted molecules: calculated positions (Å), displacements from the relaxed shape (Å), forces (eV/Å, ±0.009) and work on the way back, half of force times distance (eV); atoms in the order of the SMILES, hydrogens last

# CO[C@@H]1CCC[C@@H]1P(=O)(OC)OC

| atom | x (Å) | y (Å) | z (Å) | dx (Å) | dy (Å) | dz (Å) | Fx (eV/Å) | Fy (eV/Å) | Fz (eV/Å) | work (eV) |
| --- | --- | --- | --- | --- | --- | --- | --- | --- | --- | --- |
| C1 | 2.424 | -1.378 | -1.090 | 0.000 | 0.000 | 0.000 | -0.006 | 0.001 | 0.022 | 0.000 |
| O2 | 1.412 | -0.812 | -0.286 | 0.000 | 0.000 | 0.000 | 0.004 | -0.023 | 0.001 | 0.000 |
| C3 | 1.368 | 0.604 | -0.387 | 0.000 | 0.000 | 0.000 | 0.048 | -0.010 | -0.004 | 0.000 |
| C4 | 2.327 | 1.257 | 0.602 | 0.000 | 0.000 | 0.000 | -0.002 | 0.034 | 0.004 | 0.000 |
| C5 | 1.638 | 1.078 | 1.965 | 0.000 | 0.000 | 0.000 | -0.049 | 0.232 | 0.098 | 0.000 |
| C6 | 0.124 | 0.952 | 1.664 | 0.000 | 0.000 | 0.000 | -1.891 | 2.690 | 1.554 | 0.000 |
| C7 | 0.008 | 1.052 | 0.131 | 0.000 | 0.000 | 0.000 | -0.165 | 0.232 | 0.106 | 0.000 |
| P8 | -1.351 | 0.177 | -0.648 | 0.000 | 0.000 | 0.000 | -0.091 | 0.018 | 0.009 | 0.000 |
| O9 | -1.229 | 0.024 | -2.099 | 0.000 | 0.000 | 0.000 | 0.020 | 0.003 | 0.010 | 0.000 |
| O10 | -2.564 | 1.053 | -0.130 | 0.000 | 0.000 | 0.000 | 0.031 | -0.006 | -0.009 | 0.000 |
| C11 | -3.885 | 0.690 | -0.544 | 0.000 | 0.000 | 0.000 | -0.006 | 0.001 | -0.012 | 0.000 |
| O12 | -1.609 | -1.183 | 0.125 | 0.000 | 0.000 | 0.000 | 0.021 | -0.020 | 0.011 | 0.000 |
| C13 | -1.164 | -2.432 | -0.418 | 0.000 | 0.000 | 0.000 | -0.018 | -0.001 | 0.005 | 0.000 |
| H14 | 2.244 | -1.158 | -2.145 | 0.000 | 0.000 | 0.000 | 0.000 | 0.000 | -0.015 | 0.000 |
| H15 | 2.394 | -2.454 | -0.936 | 0.000 | 0.000 | 0.000 | -0.001 | 0.007 | -0.004 | 0.000 |
| H16 | 3.415 | -1.010 | -0.812 | 0.000 | 0.000 | 0.000 | 0.000 | -0.005 | -0.001 | 0.000 |
| H17 | 1.531 | 0.900 | -1.427 | 0.000 | 0.000 | 0.000 | -0.024 | 0.006 | 0.031 | 0.000 |
| H18 | 3.324 | 0.818 | 0.565 | 0.000 | 0.000 | 0.000 | -0.019 | -0.001 | 0.012 | 0.000 |
| H19 | 2.423 | 2.315 | 0.349 | 0.000 | 0.000 | 0.000 | -0.007 | -0.019 | 0.010 | 0.000 |
| H20 | 1.997 | 0.172 | 2.448 | 0.000 | 0.000 | 0.000 | -0.050 | -0.031 | 0.008 | 0.000 |
| H21 | 1.854 | 1.910 | 2.633 | 0.000 | 0.000 | 0.000 | 0.015 | -0.044 | -0.020 | 0.000 |
| H22 | -0.640 | 1.962 | 2.293 | -0.176 | 0.233 | 0.145 | 2.359 | -3.235 | -1.965 | 0.727 |
| H23 | -0.255 | -0.007 | 2.008 | 0.000 | 0.000 | 0.000 | -0.194 | 0.222 | 0.162 | 0.000 |
| H24 | -0.127 | 2.096 | -0.165 | 0.000 | 0.000 | 0.000 | 0.010 | -0.046 | -0.009 | 0.000 |
| H25 | -4.162 | -0.268 | -0.109 | 0.000 | 0.000 | 0.000 | -0.003 | -0.003 | 0.006 | 0.000 |
| H26 | -3.937 | 0.635 | -1.629 | 0.000 | 0.000 | 0.000 | -0.003 | 0.002 | -0.003 | 0.000 |
| H27 | -4.549 | 1.467 | -0.178 | 0.000 | 0.000 | 0.000 | 0.006 | -0.007 | -0.004 | 0.000 |
| H28 | -1.929 | -3.167 | -0.187 | 0.000 | 0.000 | 0.000 | -0.001 | 0.006 | -0.003 | 0.000 |
| H29 | -0.224 | -2.706 | 0.051 | 0.000 | 0.000 | 0.000 | 0.013 | -0.004 | 0.007 | 0.000 |
| H30 | -1.034 | -2.349 | -1.494 | 0.000 | 0.000 | 0.000 | 0.002 | 0.000 | -0.005 | 0.000 |

Sum of the work: 0.727 eV. Energy above the relaxed shape: 0.986 eV

# C/C=C/N(C)CC(=O)OC

| atom | x (Å) | y (Å) | z (Å) | dx (Å) | dy (Å) | dz (Å) | Fx (eV/Å) | Fy (eV/Å) | Fz (eV/Å) | work (eV) |
| --- | --- | --- | --- | --- | --- | --- | --- | --- | --- | --- |
| C1 | -2.922 | -2.144 | 0.272 | 0.001 | -0.004 | 0.018 | -0.113 | 0.367 | -0.713 | 0.007 |
| C2 | -1.932 | -1.168 | 0.883 | 0.031 | -0.003 | 0.024 | -1.256 | 0.127 | -2.380 | 0.048 |
| C3 | -1.476 | -0.115 | 0.188 | -0.007 | 0.011 | 0.013 | 0.655 | 0.171 | 0.579 | -0.002 |
| N4 | -0.616 | 0.883 | 0.682 | 0.027 | -0.001 | 0.022 | -0.936 | -0.272 | -0.685 | 0.020 |
| C5 | -0.126 | 0.728 | 2.036 | 0.012 | -0.003 | 0.028 | -0.815 | -1.922 | -0.940 | 0.015 |
| C6 | 0.236 | 1.481 | -0.304 | -0.019 | 0.012 | -0.011 | 0.763 | -0.365 | 0.638 | 0.013 |
| C7 | 1.451 | 0.639 | -0.681 | 0.003 | 0.036 | -0.017 | -1.466 | -0.933 | 1.427 | 0.031 |
| O8 | 1.714 | -0.411 | -0.168 | -0.015 | 0.042 | -0.006 | 0.249 | -0.887 | 0.596 | 0.022 |
| O9 | 2.136 | 1.171 | -1.621 | -0.032 | -0.018 | 0.015 | 2.472 | 1.390 | -2.450 | 0.070 |
| C10 | 3.370 | 0.468 | -2.038 | 0.043 | 0.017 | 0.002 | -2.361 | -2.013 | 1.790 | 0.066 |
| H11 | -3.919 | -2.125 | 0.749 | -0.039 | 0.018 | -0.029 | 0.546 | -0.106 | 0.042 | 0.012 |
| H12 | -3.113 | -1.913 | -0.802 | 0.003 | -0.014 | -0.012 | 0.248 | 0.011 | 0.707 | 0.004 |
| H13 | -2.523 | -3.161 | 0.281 | 0.009 | -0.003 | -0.015 | -0.178 | 0.031 | 0.218 | 0.002 |
| H14 | -1.651 | -1.320 | 1.863 | 0.020 | 0.003 | -0.026 | 0.592 | -0.308 | 1.906 | 0.019 |
| H15 | -1.745 | 0.033 | -0.850 | 0.003 | 0.023 | 0.015 | -0.100 | -0.036 | -0.001 | 0.001 |
| H16 | -0.976 | 0.670 | 2.709 | 0.000 | 0.001 | 0.009 | -0.127 | -0.205 | 0.041 | 0.000 |
| H17 | 0.490 | -0.192 | 2.112 | 0.005 | -0.030 | -0.009 | -0.164 | 0.556 | 0.242 | 0.010 |
| H18 | 0.391 | 1.586 | 2.292 | -0.063 | -0.022 | 0.028 | 1.361 | 1.566 | 0.511 | 0.053 |
| H19 | -0.279 | 1.703 | -1.219 | 0.004 | 0.000 | -0.006 | -0.550 | 0.120 | -0.352 | 0.000 |
| H20 | 0.632 | 2.409 | 0.073 | -0.011 | -0.005 | -0.019 | 0.074 | 0.521 | 0.141 | 0.003 |
| H21 | 3.814 | 1.025 | -2.772 | 0.024 | -0.015 | 0.051 | 0.791 | 1.514 | -1.729 | 0.046 |
| H22 | 4.030 | 0.328 | -1.195 | 0.024 | 0.001 | 0.006 | -0.025 | 0.060 | 0.230 | 0.000 |
| H23 | 3.057 | -0.528 | -2.411 | 0.018 | 0.000 | 0.001 | 0.340 | 0.613 | 0.181 | -0.003 |

Sum of the work: 0.438 eV. Energy above the relaxed shape: 0.422 eV

# C1=CCNC=C1

| atom | x (Å) | y (Å) | z (Å) | dx (Å) | dy (Å) | dz (Å) | Fx (eV/Å) | Fy (eV/Å) | Fz (eV/Å) | work (eV) |
| --- | --- | --- | --- | --- | --- | --- | --- | --- | --- | --- |
| C1 | -0.986 | -1.113 | -0.369 | -0.052 | -0.023 | -0.108 | 2.590 | 1.905 | 1.097 | 0.148 |
| C2 | -1.312 | 0.189 | -0.585 | -0.078 | 0.005 | -0.029 | 6.446 | -2.551 | 3.914 | 0.315 |
| C3 | -0.281 | 1.204 | 0.028 | 0.041 | -0.075 | 0.100 | -3.465 | 2.338 | -6.365 | 0.477 |
| N4 | 0.988 | 0.761 | -0.022 | -0.062 | -0.030 | 0.099 | 5.274 | -0.336 | -0.170 | 0.167 |
| C5 | 1.214 | -0.571 | 0.418 | -0.068 | -0.110 | 0.007 | 12.239 | 12.402 | 1.587 | 1.093 |
| C6 | 0.418 | -1.411 | 0.284 | 0.097 | -0.002 | -0.113 | -13.448 | -8.518 | -3.016 | 0.473 |
| H7 | -1.604 | -1.939 | -0.542 | -0.008 | -0.046 | 0.012 | -0.815 | -0.943 | -0.594 | -0.021 |
| H8 | -2.142 | 0.500 | -0.962 | -0.002 | 0.052 | 0.120 | -4.934 | 1.852 | -2.281 | 0.084 |
| H9 | -0.539 | 1.635 | 0.881 | 0.065 | 0.061 | -0.071 | -1.770 | 0.992 | 4.540 | 0.188 |
| H10 | -0.374 | 2.196 | -0.629 | 0.024 | 0.035 | 0.075 | 0.294 | -1.840 | 0.639 | 0.005 |
| H11 | 1.755 | 1.509 | 0.068 | 0.003 | 0.030 | -0.015 | -1.768 | -2.213 | 0.022 | 0.036 |
| H12 | 2.251 | -0.694 | 0.826 | -0.037 | -0.036 | 0.076 | -1.127 | -0.129 | -0.275 | -0.013 |
| H13 | 0.501 | -2.322 | 0.706 | -0.031 | 0.081 | -0.052 | 0.484 | -2.959 | 0.903 | 0.151 |

Sum of the work: 3.102 eV. Energy above the relaxed shape: 2.923 eV

# O[C@@H](Cc1ccco1)c1ccncc1

| atom | x (Å) | y (Å) | z (Å) | dx (Å) | dy (Å) | dz (Å) | Fx (eV/Å) | Fy (eV/Å) | Fz (eV/Å) | work (eV) |
| --- | --- | --- | --- | --- | --- | --- | --- | --- | --- | --- |
| O1 | 0.778 | -1.572 | -0.113 | -0.022 | -0.013 | 0.018 | 0.307 | 0.178 | -0.573 | 0.010 |
| C2 | 0.608 | -0.162 | 0.117 | 0.003 | 0.012 | 0.048 | 0.933 | -1.002 | -4.389 | 0.110 |
| C3 | -0.720 | 0.193 | -0.468 | 0.058 | -0.065 | -0.024 | -1.925 | 4.035 | 0.775 | 0.196 |
| C4 | -0.917 | -0.035 | -1.904 | 0.009 | -0.026 | -0.010 | 1.217 | 1.009 | -0.102 | 0.007 |
| C5 | -1.557 | -0.983 | -2.602 | -0.011 | 0.002 | 0.006 | 0.163 | -0.129 | -0.975 | 0.004 |
| C6 | -1.245 | -0.737 | -4.004 | 0.011 | -0.009 | -0.015 | 0.259 | 1.638 | 1.863 | 0.020 |
| C7 | -0.499 | 0.424 | -4.001 | -0.022 | 0.044 | 0.003 | -0.755 | -2.461 | -0.234 | 0.046 |
| O8 | -0.229 | 0.828 | -2.760 | 0.031 | -0.003 | -0.020 | -0.497 | -0.169 | 1.136 | 0.019 |
| C9 | 0.622 | 0.074 | 1.511 | -0.110 | -0.052 | -0.024 | 2.048 | 2.510 | 2.654 | 0.210 |
| C10 | 0.547 | -0.888 | 2.480 | -0.048 | -0.028 | -0.025 | 0.084 | 3.344 | 0.444 | 0.054 |
| C11 | 0.658 | -0.457 | 3.821 | -0.019 | 0.038 | -0.023 | -0.280 | -4.633 | 2.061 | 0.109 |
| N12 | 0.935 | 0.672 | 4.326 | 0.053 | -0.082 | 0.056 | 0.294 | 4.384 | -2.636 | 0.246 |
| C13 | 1.066 | 1.671 | 3.277 | 0.048 | -0.020 | -0.051 | 0.200 | -0.053 | 2.530 | 0.059 |
| C14 | 0.981 | 1.428 | 1.939 | 0.029 | -0.003 | -0.027 | -0.930 | -0.386 | -0.740 | 0.003 |
| H15 | 0.533 | -1.757 | -1.041 | -0.010 | 0.004 | -0.005 | 0.203 | 0.214 | 0.720 | 0.002 |
| H16 | 1.378 | 0.479 | -0.512 | 0.010 | 0.082 | -0.039 | -0.951 | -1.287 | 1.536 | 0.087 |
| H17 | -0.911 | 1.376 | -0.233 | 0.012 | 0.057 | 0.007 | 0.448 | -2.598 | -0.639 | 0.074 |
| H18 | -1.510 | -0.291 | 0.088 | 0.027 | 0.011 | -0.015 | -0.158 | -0.373 | 0.114 | 0.005 |
| H19 | -2.166 | -1.728 | -2.127 | -0.017 | 0.048 | 0.072 | -0.065 | -0.257 | -0.242 | 0.014 |
| H20 | -1.582 | -1.277 | -4.828 | 0.004 | 0.010 | 0.017 | -0.395 | -0.634 | -1.127 | 0.014 |
| H21 | -0.004 | 0.887 | -4.802 | 0.015 | -0.061 | -0.010 | 0.429 | 0.768 | -0.637 | 0.017 |
| H22 | 0.503 | -1.860 | 2.209 | 0.063 | 0.028 | -0.011 | -0.462 | -2.897 | -0.483 | 0.052 |
| H23 | 0.579 | -1.230 | 4.667 | 0.004 | 0.017 | 0.050 | -0.041 | 0.591 | -1.614 | 0.035 |
| H24 | 1.253 | 2.672 | 3.702 | 0.063 | -0.027 | 0.020 | 0.037 | -0.604 | -0.546 | -0.004 |
| H25 | 1.113 | 2.260 | 1.179 | 0.033 | 0.023 | -0.076 | -0.163 | -1.187 | 1.102 | 0.058 |

Sum of the work: 1.449 eV. Energy above the relaxed shape: 1.517 eV

# CC(=O)CCO/C=C\P(C)C

| atom | x (Å) | y (Å) | z (Å) | dx (Å) | dy (Å) | dz (Å) | Fx (eV/Å) | Fy (eV/Å) | Fz (eV/Å) | work (eV) |
| --- | --- | --- | --- | --- | --- | --- | --- | --- | --- | --- |
| C1 | 0.903 | 0.890 | -2.576 | -0.015 | 0.073 | 0.079 | 0.867 | -3.531 | -3.539 | 0.275 |
| C2 | 2.010 | 0.711 | -1.631 | 0.000 | 0.000 | 0.000 | 0.382 | 0.586 | 1.168 | 0.000 |
| O3 | 2.880 | -0.131 | -1.684 | 0.000 | 0.000 | 0.000 | -0.236 | -0.002 | -0.281 | 0.000 |
| C4 | 1.992 | 1.720 | -0.493 | 0.000 | 0.000 | 0.000 | 0.235 | -0.008 | 0.245 | 0.000 |
| C5 | 2.147 | 1.054 | 0.862 | 0.000 | 0.000 | 0.000 | 0.013 | 0.074 | 0.021 | 0.000 |
| O6 | 0.952 | 0.368 | 1.222 | 0.000 | 0.000 | 0.000 | -0.003 | -0.021 | 0.000 | 0.000 |
| C7 | 0.820 | -0.876 | 0.680 | 0.000 | 0.000 | 0.000 | 0.035 | 0.020 | 0.002 | 0.000 |
| C8 | -0.382 | -1.345 | 0.337 | 0.000 | 0.000 | 0.000 | -0.034 | 0.002 | -0.004 | 0.000 |
| P9 | -1.879 | -0.324 | 0.371 | 0.000 | 0.000 | 0.000 | 0.007 | -0.007 | -0.009 | 0.000 |
| C10 | -3.118 | -1.641 | 0.053 | 0.000 | 0.000 | 0.000 | 0.008 | -0.010 | 0.012 | 0.000 |
| C11 | -2.123 | -0.109 | 2.180 | 0.000 | 0.000 | 0.000 | 0.019 | -0.006 | -0.002 | 0.000 |
| H12 | 1.067 | 0.087 | -3.444 | 0.000 | 0.000 | 0.000 | -0.381 | 1.634 | 1.722 | 0.000 |
| H13 | 0.893 | 1.825 | -3.069 | 0.000 | 0.000 | 0.000 | -0.038 | 1.187 | -0.102 | 0.000 |
| H14 | -0.041 | 0.650 | -2.157 | 0.000 | 0.000 | 0.000 | -0.867 | 0.094 | 0.723 | 0.000 |
| H15 | 1.077 | 2.312 | -0.506 | 0.000 | 0.000 | 0.000 | 0.021 | -0.018 | -0.001 | 0.000 |
| H16 | 2.836 | 2.394 | -0.658 | 0.000 | 0.000 | 0.000 | 0.007 | 0.016 | 0.024 | 0.000 |
| H17 | 2.991 | 0.361 | 0.846 | 0.000 | 0.000 | 0.000 | 0.006 | -0.011 | 0.002 | 0.000 |
| H18 | 2.307 | 1.799 | 1.637 | 0.000 | 0.000 | 0.000 | -0.002 | -0.016 | 0.017 | 0.000 |
| H19 | 1.739 | -1.444 | 0.581 | 0.000 | 0.000 | 0.000 | -0.008 | 0.008 | 0.003 | 0.000 |
| H20 | -0.433 | -2.363 | -0.030 | 0.000 | 0.000 | 0.000 | 0.003 | -0.006 | 0.000 | 0.000 |
| H21 | -4.119 | -1.223 | 0.149 | 0.000 | 0.000 | 0.000 | -0.005 | 0.005 | -0.002 | 0.000 |
| H22 | -3.005 | -2.011 | -0.965 | 0.000 | 0.000 | 0.000 | -0.003 | 0.003 | -0.011 | 0.000 |
| H23 | -3.015 | -2.475 | 0.748 | 0.000 | 0.000 | 0.000 | -0.002 | -0.001 | 0.003 | 0.000 |
| H24 | -3.075 | 0.390 | 2.354 | 0.000 | 0.000 | 0.000 | -0.008 | 0.007 | 0.005 | 0.000 |
| H25 | -1.322 | 0.517 | 2.569 | 0.000 | 0.000 | 0.000 | -0.010 | 0.004 | 0.000 | 0.000 |
| H26 | -2.114 | -1.066 | 2.703 | 0.000 | 0.000 | 0.000 | -0.003 | -0.004 | 0.000 | 0.000 |

Sum of the work: 0.275 eV. Energy above the relaxed shape: 0.298 eV